## Reaction enthalpies from bond strengths (computed, isolated molecules, 298.15 K, bond dissociation enthalpies in kJ/mol, ±3 kJ/mol)

c1ccc(-c2cccnc2-c2ccccc2)cc1 + Br → Brc1ccccc1 + c1ccc(-c2cccnc2)cc1: ΔH 42 kJ/mol
  broken: C-C in c1ccc(-c2cccnc2-c2ccccc2)cc1 466, Br-H in Br 365
  formed: C-Br in Brc1ccccc1 343, C-H in c1ccc(-c2cccnc2)cc1 446

CS(=O)(=O)CC(CN)S(C)(=O)=O + Br → CS(=O)(=O)C(Br)CN + CS(C)(=O)=O: ΔH 31 kJ/mol
  broken: C-C in CS(=O)(=O)CC(CN)S(C)(=O)=O 395, Br-H in Br 365
  formed: C-Br in CS(=O)(=O)C(Br)CN 291, C-H in CS(C)(=O)=O 438